## Geometry (computed, gas phase, Å, at the energy minimum)

### C#Cc1cc(N(C)C)ncn1, C8H9N3

Rotational constants (GHz): 2.289, 0.745, 0.567

20
C#Cc1cc(N(C)C)ncn1 C8H9N3
H 2.874 -0.280 -1.626
C 2.597 0.813 0.635
H -4.918 -1.876 -1.511
N 0.022 0.955 1.453
C 0.245 0.334 0.284
C -2.066 -0.234 0.186
H -0.679 -0.837 -1.321
C -0.813 -0.305 -0.394
N 1.510 0.355 -0.210
C -4.101 -1.406 -1.023
H 1.211 -0.252 -2.196
H 1.751 -1.547 -1.112
C -3.182 -0.867 -0.458
N -2.305 0.403 1.349
C 1.846 -0.482 -1.342
C -1.231 0.955 1.901
H -1.391 1.467 2.841
H 2.924 0.037 1.333
H 3.434 1.093 -0.000
H 2.274 1.673 1.210

### C#Cc1cc(/N=N/[C@]2(Br)S[C@H]2CCO)cnn1, C10H9BrN4OS

Rotational constants (GHz): 0.648, 0.146, 0.127

26
C#Cc1cc(/N=N/[C@]2(Br)S[C@H]2CCO)cnn1 C10H9BrN4OS
N -3.751 -1.347 -0.026
C 3.739 -0.338 0.196
H 5.714 -1.158 0.082
O 4.258 -2.630 -0.094
C 2.381 -0.523 -0.419
C -6.448 2.441 0.947
H -7.252 3.102 1.154
H 3.656 -0.496 1.274
C 4.736 -1.322 -0.375
C -4.446 0.804 0.430
C -2.139 0.419 0.091
Br 1.772 2.256 0.365
N -0.811 0.934 0.031
H 4.856 -3.267 -0.485
H -1.752 -1.672 -0.315
C -3.142 1.313 0.372
H 4.826 -1.165 -1.454
C -5.548 1.674 0.711
H 1.950 -1.510 -0.303
C 1.375 0.570 -0.453
S 2.075 0.190 -2.070
H -2.932 2.359 0.537
H 4.093 0.677 0.027
N 0.021 0.097 -0.358
N -4.736 -0.487 0.235
C -2.496 -0.921 -0.100

### C#Cc1cc(/N=N/[C@]2(Br)S[C@@H]2CCO)cnn1, C10H9BrN4OS

Rotational constants (GHz): 0.519, 0.198, 0.166

26
C#Cc1cc(/N=N/[C@]2(Br)S[C@@H]2CCO)cnn1 C10H9BrN4OS
C 1.983 -0.656 -0.150
C -2.731 0.828 -0.582
C -0.045 -3.748 2.965
C 0.280 2.223 -1.299
C 3.288 -1.139 -0.201
S 0.222 3.790 -0.412
H -3.418 0.414 0.159
H -2.240 -0.824 -1.503
H -3.318 1.176 -1.437
O -1.785 -0.153 -0.992
H 0.043 -1.013 0.701
H -1.622 3.070 -1.853
C 1.081 -1.311 0.658
C 0.712 -3.146 2.245
C 1.577 -2.400 1.380
C -1.100 2.684 -0.984
N 0.754 1.151 -0.482
N 2.852 -2.813 1.314
H -0.696 -4.290 3.605
H 4.027 -0.672 -0.837
H -1.358 1.632 0.861
C -1.968 1.985 0.032
Br 0.815 2.244 -3.141
N 1.633 0.436 -0.991
H -2.687 2.706 0.425
N 3.704 -2.175 0.521

### C#Cc1cc(/N=N/c2ccccc2)c(C#N)c(OC(F)(F)F)c1, C16H8F3N3O

Rotational constants (GHz): 0.440, 0.131, 0.105

31
C#Cc1cc(/N=N/c2ccccc2)c(C#N)c(OC(F)(F)F)c1 C16H8F3N3O
H 3.322 3.924 3.350
N 0.888 1.162 0.730
C 3.937 1.873 3.509
C 3.719 0.563 3.079
H 2.538 -0.726 1.819
C -0.332 -0.192 -0.575
C 2.722 0.282 2.160
H -3.105 -0.976 -3.159
C -3.468 2.535 -3.126
C -2.074 0.572 -2.056
C 1.938 1.331 1.669
H 4.330 -0.240 3.466
C 2.151 2.639 2.094
F -2.806 -3.685 -0.374
C 3.154 2.910 3.017
N 0.773 -3.488 0.038
H 1.525 3.423 1.693
F -2.816 -4.981 -2.096
C -1.603 -1.774 -1.869
H -4.030 3.327 -3.558
H -0.858 1.863 -0.831
C -1.073 0.848 -1.127
C 0.174 -2.596 -0.391
C -0.588 -1.518 -0.944
F -4.024 -3.202 -2.070
C -2.338 -0.752 -2.433
N 0.718 -0.024 0.365
C -2.830 1.637 -2.636
H 4.717 2.080 4.227
O -1.806 -3.086 -2.272
C -2.855 -3.729 -1.700

### C#Cc1cc(NC(=O)c2ccncn2)c[nH]1, C11H8N4O

Rotational constants (GHz): 2.042, 0.212, 0.192

24
C#Cc1cc(NC(=O)c2ccncn2)c[nH]1 C11H8N4O
H 0.319 0.736 -0.881
C -1.307 -0.027 0.003
C -3.489 0.718 -0.962
N 2.014 -1.741 2.165
N -3.513 2.234 -2.806
N -1.439 1.521 -1.876
C 0.988 -0.513 0.649
H 2.185 -2.364 2.932
H -5.235 1.493 -1.959
N 0.025 0.117 -0.140
C 0.780 -1.382 1.699
H -0.133 -1.751 2.124
C -2.104 0.775 -0.990
C 5.539 -1.510 1.967
C 2.999 -1.123 1.441
H -1.650 2.819 -3.457
C 4.371 -1.328 1.720
C -4.155 1.481 -1.910
C 2.384 -0.345 0.481
H 2.888 0.265 -0.248
C -2.183 2.212 -2.737
O -1.856 -0.727 0.840
H 6.567 -1.666 2.178
H -3.995 0.105 -0.234